**Proton affinities of NC(=O)c1ccc(Cc2ccccc2)[nH]1 (calculated, gas phase, 298.15 K, ±0.6 kcal/mol)**

| ion formed | atom | proton affinity (kcal/mol) |
| --- | --- | --- |
| NC(=[OH+])c1ccc(Cc2ccccc2)[nH]1 | O | 218.4 |